**Bonds broken and formed (computed, gas phase, 298.15 K, bond dissociation enthalpies in kJ/mol, ±2 kJ/mol)**

CCCCCCCCO + O → OO + CCCCCCCC; broken O-C in CCCCCCCCO 390.4, O-H in O 496.4; formed O-O in OO 209.5, C-H in CCCCCCCC 421.6; ΔH 886.8 - 631.1 = 255.7 kJ/mol

O=[N+]([O-])c1ccc(Cl)cc1 + ClCl → O=[N+]([O-])c1ccc(Cl)c(Cl)c1 + Cl; broken C-H in O=[N+]([O-])c1ccc(Cl)cc1 482.3, Cl-Cl in ClCl 242.0; formed C-Cl in O=[N+]([O-])c1ccc(Cl)c(Cl)c1 401.9, H-Cl in Cl 431.1; ΔH 724.3 - 833.0 = -108.7 kJ/mol